## Calculated enthalpies of homolysis (gas phase, 298.15 K, from a machine-learned potential, ±0.02 eV)

### O=C1CCC(CO)CC1C1CC1

bond  radicals formed                                     enthalpy of homolysis (eV)
C-H   O=C1CCC(CO)C[C]1C1CC1 + hydrogen atom ([H])         3.713
C-C   O=C1CC[CH]CC1C1CC1 + [CH2]O                         3.732
C-C   O=C1[CH]CC(CO)CC1 + [CH]1CC1                        3.899
C-H   O=C1[CH]CC(CO)CC1C1CC1 + hydrogen atom ([H])        3.991
C-O   [CH2]C1CCC(=O)C(C2CC2)C1 + hydroxyl radical ([OH])  4.104
C-H   O=C1CCC([CH]O)CC1C1CC1 + hydrogen atom ([H])        4.134
C-H   O=C1CC[C](CO)CC1C1CC1 + hydrogen atom ([H])         4.266
C-H   O=C1C[CH]C(CO)CC1C1CC1 + hydrogen atom ([H])        4.298
C-H   O=C1CCC(CO)[CH]C1C1CC1 + hydrogen atom ([H])        4.299
O-H   [O]CC1CCC(=O)C(C2CC2)C1 + hydrogen atom ([H])       4.544
C-H   O=C1CCC(CO)CC1[C]1CC1 + hydrogen atom ([H])         4.620
C-H   O=C1CCC(CO)CC1C1[CH]C1 + hydrogen atom ([H])        4.717

### CC(=O)Oc1cc2ccc(S)cc2o1

bond  radicals formed                                    enthalpy of homolysis (eV)
C-O   acetyl radical (C[C]=O) + [O]c1cc2ccc(S)cc2o1      2.338
S-H   CC(=O)Oc1cc2ccc([S])cc2o1 + hydrogen atom ([H])    3.382
C-S   CC(=O)Oc1cc2cc[c]cc2o1 + sulfanyl radical ([SH])   3.797
C-C   methyl radical ([CH3]) + O=[C]Oc1cc2ccc(S)cc2o1    4.155
C-H   [CH2]C(=O)Oc1cc2ccc(S)cc2o1 + hydrogen atom ([H])  4.250
C-O   CC([O])=O + Sc1ccc2c[c]oc2c1                       4.636
C-H   CC(=O)Oc1cc2c[c]c(S)cc2o1 + hydrogen atom ([H])    4.910
C-H   CC(=O)Oc1cc2[c]cc(S)cc2o1 + hydrogen atom ([H])    4.925
C-H   CC(=O)Oc1cc2ccc(S)[c]c2o1 + hydrogen atom ([H])    4.996
C-H   CC(=O)Oc1[c]c2ccc(S)cc2o1 + hydrogen atom ([H])    5.253

### C#CC=C(CC(C)=O)C1CC1

bond  radicals formed                                 enthalpy of homolysis (eV)
C-C   C#CC=C([CH2])C1CC1 + acetyl radical (C[C]=O)    2.913
C-H   C#CC=C([CH]C(C)=O)C1CC1 + hydrogen atom ([H])   3.621
C-C   C#CC=C(C[C]=O)C1CC1 + methyl radical ([CH3])    3.689
C-H   C#CC=C(CC(C)=O)[C]1CC1 + hydrogen atom ([H])    3.990
C-C   C#CC=[C]C1CC1 + [CH2]C(C)=O                     4.117
C-H   C#CC=C(CC([CH2])=O)C1CC1 + hydrogen atom ([H])  4.165
C-H   C#C[C]=C(CC(C)=O)C1CC1 + hydrogen atom ([H])    4.451
C-H   C#CC=C(CC(C)=O)C1[CH]C1 + hydrogen atom ([H])   4.698
C-C   C#CC=[C]CC(C)=O + [CH]1CC1                      4.855
C-H   [C]#CC=C(CC(C)=O)C1CC1 + hydrogen atom ([H])    5.486
C-C   [C]#C + [CH]=C(CC(C)=O)C1CC1                    6.113